Torsional energies, computed (isolated molecules, the rest relaxed at each angle, atoms numbered as in the SMILES, hydrogens last, ±0.1 kcal/mol)

CCSC

C1-C2-S3-C4 angle (degrees): relative energy (kcal/mol)
- 0: 3.8
- 30: 2.0
- 60: 0.1
- 90: 0.6
- 120: 1.8
- 150: 0.9
- 180: 0.0
- 210: 0.9
- 240: 1.8
- 270: 0.6
- 300: 0.1
- 330: 2.0

ClCN1C=CCC1

Cl1-C2-N3-C4 angle (degrees): relative energy (kcal/mol)
- 0: 9.0
- 30: 4.2
- 60: 0.0
- 90: 1.2
- 120: 4.8
- 150: 4.3
- 180: 5.2
- 210: 4.3
- 240: 4.8
- 270: 1.2
- 300: 0.0
- 330: 4.2

F[C@@H](Cl)C(F)(F)F

F1-C2-C4-F5 angle (degrees): relative energy (kcal/mol)
- 0: 4.4
- 30: 2.0
- 60: 0.0
- 90: 2.4
- 120: 4.4
- 150: 1.8
- 180: 0.0
- 210: 2.5
- 240: 4.4
- 270: 1.9
- 300: 0.0
- 330: 2.2

N#CCCc1ccncc1

C2-C3-C4-C5 angle (degrees): relative energy (kcal/mol)
- 0: 4.8
- 30: 2.6
- 60: 0.0
- 90: 1.2
- 120: 3.4
- 150: 1.6
- 180: 0.0
- 210: 1.6
- 240: 3.4
- 270: 1.2
- 300: 0.0
- 330: 2.6

ClC(Cl)Cc1ccccc1

C2-C4-C5-C6 angle (degrees): relative energy (kcal/mol)
- 0: 2.3
- 30: 1.7
- 60: 0.4
- 90: 0.1
- 120: 0.4
- 150: 1.7
- 180: 2.3
- 210: 1.7
- 240: 0.4
- 270: 0.1
- 300: 0.4
- 330: 1.7

N/C=C/[C@@H]1CO1

C2-C3-C4-C5 angle (degrees): relative energy (kcal/mol)
- 0: 2.6
- 30: 2.5
- 60: 1.2
- 90: 1.3
- 120: 3.0
- 150: 2.8
- 180: 0.6
- 210: 0.0
- 240: 1.7
- 270: 3.7
- 300: 2.6
- 330: 1.7